Bond strengths, calculated (isolated molecules, 298.15 K, some bonds left out, from a machine-learned potential, ±2 kJ/mol):

**Cc1ccc(C(C=O)CP(C)C)cc1**

bond: radicals formed; bond dissociation enthalpy (kJ/mol)
C-C: [CH3] + CP(C)CC(C=O)c1cc[c]cc1; 433.5
C-C: Cc1cc[c]cc1 + CP(C)C[CH]C=O; 382.3
C-C: Cc1ccc([CH]CP(C)C)cc1 + [CH]=O; 293.5
C-C: Cc1ccc([CH]C=O)cc1 + [CH2]P(C)C; 280.8
C-P: [CH2]C(C=O)c1ccc(C)cc1 + C[P]C; 310.3
C-P: C[P]CC(C=O)c1ccc(C)cc1 + [CH3]; 314.4
C-H: [CH2]c1ccc(C(C=O)CP(C)C)cc1 + [H]; 374.6
C-H: Cc1[c]cc(C(C=O)CP(C)C)cc1 + [H]; 471.0
C-H: Cc1c[c]c(C(C=O)CP(C)C)cc1 + [H]; 472.7
C-H: Cc1ccc([C](C=O)CP(C)C)cc1 + [H]; 332.7
C-H: Cc1ccc(C([C]=O)CP(C)C)cc1 + [H]; 376.0
C-H: Cc1ccc(C([CH]P(C)C)C=O)cc1 + [H]; 402.9
C-H: [CH2]P(C)CC(C=O)c1ccc(C)cc1 + [H]; 407.1

**NCc1cnc(Cl)cn1**

C-N: [NH2] + [CH2]c1cnc(Cl)cn1; 307.4
C-C: [CH2]N + Clc1cn[c]cn1; 390.0
C-Cl: NCc1cn[c]cn1 + [Cl]; 383.8
N-H: [NH]Cc1cnc(Cl)cn1 + [H]; 415.1
C-H: N[CH]c1cnc(Cl)cn1 + [H]; 312.0
C-H: NCc1[c]nc(Cl)cn1 + [H]; 449.5

**CSCC(C)C**

C-S: [CH3] + CC(C)C[S]; 305.4
C-S: C[S] + [CH2]C(C)C; 305.8
C-C: [CH2]SC + C[CH]C; 335.8
C-C: C[CH]CSC + [CH3]; 364.3
C-H: [CH2]SCC(C)C + [H]; 389.6
C-H: CS[CH]C(C)C + [H]; 389.4
C-H: CSC[C](C)C + [H]; 399.4
C-H: [CH2]C(C)CSC + [H]; 426.1

**CN(C)c1cccc(S(=O)(=O)NCF)c1**

C-N: [CH3] + C[N]c1cccc(S(=O)(=O)NCF)c1; 300.6
C-N: C[N]C + O=S(=O)(NCF)c1c[c]ccc1; 402.8
C-S: CN(C)c1c[c]ccc1 + O=[S](=O)NCF; 363.0
N-S: CN(C)c1cccc([S](=O)=O)c1 + [NH]CF; 307.9
C-N: CN(C)c1cccc(S([NH])(=O)=O)c1 + [CH2]F; 398.1
C-F: [CH2]NS(=O)(=O)c1cccc(N(C)C)c1 + [F]; 467.6
C-H: [CH2]N(C)c1cccc(S(=O)(=O)NCF)c1 + [H]; 378.7
C-H: CN(C)c1[c]ccc(S(=O)(=O)NCF)c1 + [H]; 467.1
C-H: CN(C)c1c[c]cc(S(=O)(=O)NCF)c1 + [H]; 471.3
C-H: CN(C)c1cc[c]c(S(=O)(=O)NCF)c1 + [H]; 483.4
N-H: CN(C)c1cccc(S(=O)(=O)[N]CF)c1 + [H]; 439.1
C-H: CN(C)c1cccc(S(=O)(=O)N[CH]F)c1 + [H]; 417.6
C-H: CN(C)c1[c]c(S(=O)(=O)NCF)ccc1 + [H]; 473.5

**CN(C)C1CCC(=O)N1**

C-N: [CH3] + C[N]C1CCC(=O)N1; 333.0
C-N: C[N]C + O=C1CC[CH]N1; 321.0
C-H: [CH2]N(C)C1CCC(=O)N1 + [H]; 386.3
C-H: CN(C)[C]1CCC(=O)N1 + [H]; 383.9
C-H: CN(C)C1[CH]CC(=O)N1 + [H]; 410.5
C-H: CN(C)C1C[CH]C(=O)N1 + [H]; 397.7
N-H: CN(C)C1CCC(=O)[N]1 + [H]; 458.6

**N#CCNc1cccc(C2CC2)c1**

C-C: [C]#N + [CH2]Nc1cccc(C2CC2)c1; 455.9
C-N: [CH2]C#N + [NH]c1cccc(C2CC2)c1; 266.1
C-N: N#CC[NH] + [c]1cccc(C2CC2)c1; 425.0
C-C: N#CCNc1c[c]ccc1 + [CH]1CC1; 473.1
C-H: N#C[CH]Nc1cccc(C2CC2)c1 + [H]; 345.6
N-H: N#CC[N]c1cccc(C2CC2)c1 + [H]; 370.4
C-H: N#CCNc1[c]ccc(C2CC2)c1 + [H]; 473.5
C-H: N#CCNc1c[c]cc(C2CC2)c1 + [H]; 471.1
C-H: N#CCNc1cc[c]c(C2CC2)c1 + [H]; 474.7
C-H: N#CCNc1cccc([C]2CC2)c1 + [H]; 409.0
C-H: N#CCNc1cccc(C2[CH]C2)c1 + [H]; 454.7
C-H: N#CCNc1[c]c(C2CC2)ccc1 + [H]; 467.6

**COCC(=O)C=CCS(C)(=O)=O**

C-O: [CH3] + CS(=O)(=O)CC=CC(=O)C[O]; 352.4
C-O: C[O] + [CH2]C(=O)C=CCS(C)(=O)=O; 324.0
C-C: [CH2]OC + CS(=O)(=O)CC=C[C]=O; 332.5
C-C: COC[C]=O + [CH]=CCS(C)(=O)=O; 401.4
C-C: [CH]=CC(=O)COC + [CH2]S(C)(=O)=O; 438.2
C-S: [CH2]C=CC(=O)COC + C[S](=O)=O; 225.1
C-S: COCC(=O)C=CC[S](=O)=O + [CH3]; 305.4
C-H: [CH2]OCC(=O)C=CCS(C)(=O)=O + [H]; 406.4
C-H: CO[CH]C(=O)C=CCS(C)(=O)=O + [H]; 345.0
C-H: COCC(=O)[C]=CCS(C)(=O)=O + [H]; 460.2
C-H: COCC(=O)C=[C]CS(C)(=O)=O + [H]; 455.4
C-H: COCC(=O)C=C[CH]S(C)(=O)=O + [H]; 360.0
C-H: [CH2]S(=O)(=O)CC=CC(=O)COC + [H]; 436.4

**COC(O)(CN)Cc1ccccc1**

C-O: [CH3] + NCC([O])(O)Cc1ccccc1; 355.3
C-O: C[O] + NC[C](O)Cc1ccccc1; 374.4
C-O: CO[C](CN)Cc1ccccc1 + [OH]; 432.9
C-C: CO[C](O)Cc1ccccc1 + [CH2]N; 355.9
C-N: [CH2]C(O)(Cc1ccccc1)OC + [NH2]; 375.1
C-C: CO[C](O)CN + [CH2]c1ccccc1; 320.1
C-C: [CH2]C(O)(CN)OC + [c]1ccccc1; 434.9
C-H: [CH2]OC(O)(CN)Cc1ccccc1 + [H]; 401.4
C-H: COC(O)([CH]N)Cc1ccccc1 + [H]; 396.1
N-H: COC(O)(C[NH])Cc1ccccc1 + [H]; 426.9
C-H: COC(O)([CH]c1ccccc1)CN + [H]; 372.9
C-H: COC(O)(CN)Cc1[c]cccc1 + [H]; 470.3
C-H: COC(O)(CN)Cc1c[c]ccc1 + [H]; 470.5
C-H: COC(O)(CN)Cc1cc[c]cc1 + [H]; 471.9